Conformers, calculated (isolated molecules, atoms numbered as in the SMILES, hydrogens last, from a machine-learned potential, ±0.4 kJ/mol)

**N#CCC1=CCC[C@H]1c1ccncc1**

| conformer | shape | ΔE (kJ/mol) |
| --- | --- | --- |
| 1 | C2-C3-C4-C5 -2°; C7-C8-C9-C10 64° | 0.00 |
| 2 | C2-C3-C4-C5 121°; C7-C8-C9-C10 58° | 0.67 |
| 3 | C2-C3-C4-C5 -92°; C7-C8-C9-C10 -116° | 8.96 |
| 4 | C2-C3-C4-C5 -118°; C7-C8-C9-C10 -107° | 9.43 |

**N#CC[C@H]1CCC=C1C(N)=O**

| conformer | shape | ΔE (kJ/mol) |
| --- | --- | --- |
| 1 | C2-C3-C4-C5 -56°; C7-C8-C9-N10 7°; C8-C9-N10-H20 20° | 0.00 |
| 2 | C2-C3-C4-C5 59°; C7-C8-C9-N10 25°; C8-C9-N10-H20 17° | 3.69 |
| 3 | C2-C3-C4-C5 68°; C7-C8-C9-N10 -175°; C8-C9-N10-H20 20° | 10.13 |
| 4 | C2-C3-C4-C5 -52°; C7-C8-C9-N10 -174°; C8-C9-N10-H20 170° | 12.57 |

**N#CC[C@H]1CCC=C1N**

| conformer | shape | ΔE (kJ/mol) |
| --- | --- | --- |
| 1 | C2-C3-C4-C5 -178°; C7-C8-N9-H18 148° | 0.00 |
| 2 | C2-C3-C4-C5 170°; C7-C8-N9-H18 -149° | 0.35 |
| 3 | C2-C3-C4-C5 -52°; C7-C8-N9-H18 -140° | 2.00 |
| 4 | C2-C3-C4-C5 -64°; C7-C8-N9-H18 13° | 2.79 |
| 5 | C2-C3-C4-C5 63°; C7-C8-N9-H18 -141° | 3.56 |

**N#Cc1ccc(C2=CCC[C@H]2[C@H]2CO2)cc1**

| conformer | shape | ΔE (kJ/mol) |
| --- | --- | --- |
| 1 | C5-C6-C7-C8 -27°; C10-C11-C12-C13 -149° | 0.00 |
| 2 | C5-C6-C7-C8 10°; C10-C11-C12-C13 82° | 1.15 |
| 3 | C5-C6-C7-C8 -38°; C10-C11-C12-C13 -28° | 2.97 |

**N#Cc1ccc(C2=CCC[C@H]2c2ccco2)cc1**

| conformer | shape | ΔE (kJ/mol) |
| --- | --- | --- |
| 1 | C5-C6-C7-C8 -168°; C10-C11-C12-C13 100° | 0.00 |
| 2 | C5-C6-C7-C8 150°; C10-C11-C12-C13 -113° | 1.95 |
| 3 | C5-C6-C7-C8 -30°; C10-C11-C12-C13 93° | 3.72 |
| 4 | C5-C6-C7-C8 -18°; C10-C11-C12-C13 -121° | 4.07 |
| 5 | C5-C6-C7-C8 -138°; C10-C11-C12-C13 -126° | 5.36 |

**N#Cc1ccc([C@H]2CCC=C2C(=O)O)cc1**

| conformer | shape | ΔE (kJ/mol) |
| --- | --- | --- |
| 1 | C5-C6-C7-C8 -63°; C10-C11-C12-O13 -178°; C11-C12-O14-H25 -180° | 0.00 |
| 2 | C5-C6-C7-C8 -76°; C10-C11-C12-O13 1°; C11-C12-O14-H25 -179° | 2.31 |
| 3 | C5-C6-C7-C8 -70°; C10-C11-C12-O13 3°; C11-C12-O14-H25 -8° | 22.04 |
| 4 | C5-C6-C7-C8 -73°; C10-C11-C12-O13 -18°; C11-C12-O14-H25 -7° | 22.97 |